## Calculated geometry and vibrations (isolated molecules, Å, at the energy minimum)

### C#CNS(=O)(=O)[C@@]1(Br)C[C@@H](C)NC[C@H]1OCC1CCCC1, C14H23BrN2O3S

44
C#CNS(=O)(=O)[C@@]1(Br)C[C@@H](C)NC[C@H]1OCC1CCCC1
C -0.2946 1.2045 4.9297
C 0.4709 0.5072 4.3172
N 1.3496 -0.2644 3.6359
S 1.3877 -0.2747 1.9797
O 2.5270 -1.0610 1.6467
O 1.2349 1.0793 1.5792
C -0.0904 -1.2107 1.4302
Br -0.2798 -2.7556 2.6132
C -1.3361 -0.3390 1.4749
C -2.5314 -1.0133 0.7915
C -3.7075 -0.0578 0.7378
N -2.2160 -1.4760 -0.5566
C -1.0746 -2.3751 -0.5725
C 0.1900 -1.7494 0.0196
O 0.5736 -0.6226 -0.7411
C 1.4617 -0.9321 -1.8105
C 1.7595 0.3466 -2.5661
C 0.4715 1.0703 -3.0194
C 0.3041 2.2273 -2.0345
C 1.7427 2.6868 -1.8077
C 2.5264 1.3741 -1.6964
H -0.9512 1.8362 5.4730
H 1.6200 -1.1415 4.0560
H -1.0947 0.5813 0.9372
H -1.5691 -0.0723 2.5060
H -2.8141 -1.8983 1.3687
H -3.4490 0.8284 0.1549
H -3.9896 0.2687 1.7379
H -4.5620 -0.5399 0.2682
H -2.0026 -0.6700 -1.1363
H -0.8641 -2.6624 -1.6026
H -1.3322 -3.2832 -0.0262
H 1.0082 -2.4729 0.0734
H 2.3794 -1.3654 -1.3982
H 0.9964 -1.6678 -2.4762
H 2.3545 0.0578 -3.4344
H 0.6096 1.4696 -4.0257
H -0.3887 0.3994 -3.0484
H -0.3462 3.0161 -2.4111
H -0.1076 1.8563 -1.0947
H 2.0825 3.2597 -2.6737
H 1.8573 3.3137 -0.9253
H 2.5315 1.0425 -0.6588
H 3.5624 1.4799 -2.0148

Frequencies (harmonic, cm-1): 5, 33, 41, 45, 62, 79, 94, 97, 139, 141, 151, 162, 182, 229, 243, 251, 261, 265, 280, 282, 293, 308, 339, 362, 375, 425, 438, 441, 459, 480, 504, 525, 536, 565, 579, 592, 648, 654, 686, 734, 777, 790, 832, 837, 844, 870, 882, 897, 913, 923, 924, 935, 954, 978, 997, 1012, 1016, 1039, 1047, 1082, 1108, 1111, 1122, 1143, 1154, 1162, 1177, 1183, 1202, 1203, 1224, 1235, 1247, 1261, 1279, 1300, 1312, 1317, 1321, 1335, 1344, 1349, 1357, 1364, 1379, 1380, 1387, 1388, 1395, 1417, 1431, 1446, 1472, 1483, 1487, 1491, 1493, 1495, 1506, 1514, 1517, 1519, 2210, 2989, 3031, 3034, 3035, 3036, 3036, 3046, 3049, 3051, 3054, 3059, 3069, 3082, 3101, 3104, 3105, 3107, 3111, 3121, 3134, 3470, 3485, 3582
Zero-point energy: 10.021 eV
Entropy at 298.15 K (vibrations below 60 cm^-1 counted as 60): 648.5 J/(mol K)
Rotational constants (GHz): 0.336, 0.197, 0.172

### C#CNS(=O)(=O)[C@@]1(Br)C[C@H](C)NC[C@H]1OCC1CCCC1, C14H23BrN2O3S

44
C#CNS(=O)(=O)[C@@]1(Br)C[C@H](C)NC[C@H]1OCC1CCCC1
C -3.4522 -0.2498 -2.7288
C -2.2743 -0.1469 -2.5079
N -0.9482 0.0204 -2.3019
S 0.1059 -1.2446 -2.2751
O -0.4972 -2.3208 -2.9784
O 1.3711 -0.7150 -2.6629
C 0.2961 -1.7301 -0.5256
Br -1.5117 -2.0310 0.1628
C 1.0713 -3.0466 -0.4558
C 2.5833 -2.8722 -0.6578
C 3.2871 -4.1998 -0.4547
N 3.1458 -1.8783 0.2505
C 2.4855 -0.5907 0.1331
C 0.9671 -0.6582 0.3401
O 0.3780 0.6068 0.1064
C 0.0646 1.3247 1.2947
C -0.5639 2.6450 0.9127
C -1.8440 2.4526 0.0635
C -2.9044 3.3448 0.7143
C -2.5428 3.2803 2.1947
C -1.0187 3.4124 2.1760
H -4.4889 -0.3562 -2.9251
H -0.6589 0.7648 -1.6752
H 0.9074 -3.4581 0.5440
H 0.6464 -3.7499 -1.1730
H 2.7712 -2.5141 -1.6708
H 4.3558 -4.0869 -0.6209
H 2.9009 -4.9537 -1.1389
H 3.1340 -4.5603 0.5650
H 3.0855 -2.2216 1.2034
H 2.6892 -0.1745 -0.8500
H 2.8932 0.0925 0.8787
H 0.7750 -0.9696 1.3735
H -0.6364 0.7338 1.8971
H 0.9756 1.4863 1.8802
H 0.1792 3.2218 0.3611
H -2.1659 1.4091 0.1147
H -1.6887 2.6939 -0.9881
H -2.8032 4.3726 0.3588
H -3.9193 3.0156 0.4976
H -3.0262 4.0485 2.7960
H -2.8328 2.3079 2.6002
H -0.5464 3.0311 3.0827
H -0.7452 4.4640 2.0887

Frequencies (harmonic, cm-1): 20, 23, 52, 54, 67, 75, 103, 115, 133, 141, 144, 155, 178, 214, 226, 237, 251, 268, 272, 281, 288, 311, 343, 372, 410, 414, 426, 445, 462, 478, 484, 523, 535, 547, 556, 594, 622, 661, 681, 697, 753, 801, 815, 832, 853, 862, 881, 896, 904, 926, 941, 949, 966, 1007, 1018, 1034, 1037, 1047, 1069, 1089, 1111, 1118, 1129, 1135, 1150, 1162, 1174, 1196, 1196, 1204, 1213, 1244, 1251, 1268, 1280, 1308, 1312, 1315, 1322, 1339, 1344, 1352, 1354, 1363, 1377, 1384, 1391, 1395, 1400, 1417, 1435, 1456, 1479, 1488, 1495, 1497, 1498, 1503, 1506, 1512, 1516, 1524, 2213, 2986, 3006, 3030, 3031, 3032, 3032, 3035, 3042, 3047, 3065, 3066, 3074, 3090, 3092, 3099, 3104, 3111, 3111, 3138, 3139, 3471, 3488, 3502
Zero-point energy: 10.021 eV
Entropy at 298.15 K (vibrations below 60 cm^-1 counted as 60): 650.1 J/(mol K)
Rotational constants (GHz): 0.353, 0.184, 0.157